Computed reaction thermochemistry (isolated molecules, 298.15 K, ±0.4 to 1 kcal/mol):

{"reaction": "CCC1CCN(CN)C(=O)C1 + chlorine (ClCl) = CCC1CC(=O)N(CN)C(Cl)C1 + hydrogen chloride (Cl)", "type": "chlorination of a saturated carbon", "reaction_enthalpy_kcal_per_mol": -33.3, "delta_g_kcal_per_mol": -32.2}
{"reaction": "CCC1CCN(CN)C(=O)C1 + chlorine (ClCl) = CCC1CC(=O)N(CN)CC1Cl + hydrogen chloride (Cl)", "type": "chlorination of a saturated carbon", "reaction_enthalpy_kcal_per_mol": -30.3, "delta_g_kcal_per_mol": -29.4}
{"reaction": "CCC1CCN(CN)C(=O)C1 + methane (C) = ethane (CC) + CC1CCN(CN)C(=O)C1", "type": "exchange of groups with methane", "reaction_enthalpy_kcal_per_mol": 2.3, "delta_g_kcal_per_mol": 1.5}
{"reaction": "CC(C)(C)c1cccc(C#N)n1 + nitric acid (O[N+](=O)[O-]) = CC(C)(C)c1nc(C#N)ccc1[N+](=O)[O-] + water (O)", "type": "nitration of the aromatic ring with nitric acid", "reaction_enthalpy_kcal_per_mol": -20.0, "delta_g_kcal_per_mol": -18.7}
{"reaction": "CC(C)(C)c1cccc(C#N)n1 + chlorine (ClCl) = CC(C)(C)c1nc(C#N)ccc1Cl + hydrogen chloride (Cl)", "type": "chlorination of the aromatic ring", "reaction_enthalpy_kcal_per_mol": -24.2, "delta_g_kcal_per_mol": -23.6}
{"reaction": "CC(C)(C)c1cccc(C#N)n1 + methane (C) = ethane (CC) + CC(C)c1cccc(C#N)n1", "type": "exchange of groups with methane", "reaction_enthalpy_kcal_per_mol": 4.3, "delta_g_kcal_per_mol": 2.6}
{"reaction": "CC(C)(C)c1cccc(C#N)n1 + nitric acid (O[N+](=O)[O-]) = CC(C)(C)c1cc([N+](=O)[O-])cc(C#N)n1 + water (O)", "type": "nitration of the aromatic ring with nitric acid", "reaction_enthalpy_kcal_per_mol": -26.5, "delta_g_kcal_per_mol": -25.1}
{"reaction": "CC(C)(C)c1cccc(C#N)n1 + water (O) = CC(C)(C)c1cccc(C(N)=O)n1", "type": "addition of water to the C≡N bond", "reaction_enthalpy_kcal_per_mol": -24.0, "delta_g_kcal_per_mol": -12.6}
{"reaction": "CC(C)(C)c1cccc(C#N)n1 + chlorine (ClCl) = CC(C)(C)c1cc(Cl)cc(C#N)n1 + hydrogen chloride (Cl)", "type": "chlorination of the aromatic ring", "reaction_enthalpy_kcal_per_mol": -28.5, "delta_g_kcal_per_mol": -28.0}
{"reaction": "CC(C)(C)c1cccc(C#N)n1 + chlorine (ClCl) = CC(C)(CCl)c1cccc(C#N)n1 + hydrogen chloride (Cl)", "type": "chlorination of a saturated carbon", "reaction_enthalpy_kcal_per_mol": -29.1, "delta_g_kcal_per_mol": -28.4}
{"reaction": "Fc1cc(F)nc(Cl)n1 + chlorine (ClCl) = Fc1nc(Cl)nc(F)c1Cl + hydrogen chloride (Cl)", "type": "chlorination of the aromatic ring", "reaction_enthalpy_kcal_per_mol": -22.3, "delta_g_kcal_per_mol": -21.9}
{"reaction": "Fc1cc(F)nc(Cl)n1 + nitric acid (O[N+](=O)[O-]) = O=[N+]([O-])c1c(F)nc(Cl)nc1F + water (O)", "type": "nitration of the aromatic ring with nitric acid", "reaction_enthalpy_kcal_per_mol": -14.0, "delta_g_kcal_per_mol": -13.0}
{"reaction": "CS(=O)(=O)c1cc2cccc(S(C)(=O)=O)c2[nH]1 + chlorine (ClCl) = CS(=O)(=O)c1cccc2cc(S(=O)(=O)CCl)[nH]c12 + hydrogen chloride (Cl)", "type": "chlorination of a saturated carbon", "reaction_enthalpy_kcal_per_mol": -22.9, "delta_g_kcal_per_mol": -21.9}
{"reaction": "CS(=O)(=O)c1cc2cccc(S(C)(=O)=O)c2[nH]1 + nitric acid (O[N+](=O)[O-]) = CS(=O)(=O)c1cc2c([N+](=O)[O-])ccc(S(C)(=O)=O)c2[nH]1 + water (O)", "type": "nitration of the aromatic ring with nitric acid", "reaction_enthalpy_kcal_per_mol": -27.5, "delta_g_kcal_per_mol": -26.0}
{"reaction": "CS(=O)(=O)c1cc2cccc(S(C)(=O)=O)c2[nH]1 + nitric acid (O[N+](=O)[O-]) = CS(=O)(=O)c1cc2cc([N+](=O)[O-])cc(S(C)(=O)=O)c2[nH]1 + water (O)", "type": "nitration of the aromatic ring with nitric acid", "reaction_enthalpy_kcal_per_mol": -28.8, "delta_g_kcal_per_mol": -27.3}
{"reaction": "CS(=O)(=O)c1cc2cccc(S(C)(=O)=O)c2[nH]1 + chlorine (ClCl) = CS(=O)(=O)c1cc2cc(Cl)cc(S(C)(=O)=O)c2[nH]1 + hydrogen chloride (Cl)", "type": "chlorination of the aromatic ring", "reaction_enthalpy_kcal_per_mol": -27.7, "delta_g_kcal_per_mol": -27.2}
{"reaction": "CS(=O)(=O)c1cc2cccc(S(C)(=O)=O)c2[nH]1 + chlorine (ClCl) = CS(=O)(=O)c1[nH]c2c(S(C)(=O)=O)cccc2c1Cl + hydrogen chloride (Cl)", "type": "chlorination of the aromatic ring", "reaction_enthalpy_kcal_per_mol": -25.7, "delta_g_kcal_per_mol": -25.1}
{"reaction": "CS(=O)(=O)c1cc2cccc(S(C)(=O)=O)c2[nH]1 + chlorine (ClCl) = CS(=O)(=O)c1cc2cccc(S(=O)(=O)CCl)c2[nH]1 + hydrogen chloride (Cl)", "type": "chlorination of a saturated carbon", "reaction_enthalpy_kcal_per_mol": -23.3, "delta_g_kcal_per_mol": -22.4}
{"reaction": "C=C=CO + hydrogen ([H][H]) = allyl alcohol (C=CCO)", "type": "hydrogenation of the C=C bond", "reaction_enthalpy_kcal_per_mol": -39.0, "delta_g_kcal_per_mol": -30.3}
{"reaction": "C=C=CO + bromine (BrBr) = OC=C(Br)CBr", "type": "addition of bromine to the C=C bond", "reaction_enthalpy_kcal_per_mol": -44.1, "delta_g_kcal_per_mol": -32.8}
{"reaction": "C=C=CO + water (O) = C=CC(O)O", "type": "addition of water to the C=C bond", "reaction_enthalpy_kcal_per_mol": -28.3, "delta_g_kcal_per_mol": -16.8}
{"reaction": "C=C=CO + hydrogen bromide (Br) = C=C(Br)CO", "type": "addition of hydrogen bromide to the C=C bond", "reaction_enthalpy_kcal_per_mol": -27.0, "delta_g_kcal_per_mol": -16.2}
{"reaction": "C=C=CO + water (O) = OC=CCO", "type": "addition of water to the C=C bond", "reaction_enthalpy_kcal_per_mol": -25.1, "delta_g_kcal_per_mol": -13.3}
{"reaction": "C=C=CO + hydrogen bromide (Br) = CC(Br)=CO", "type": "addition of hydrogen bromide to the C=C bond", "reaction_enthalpy_kcal_per_mol": -34.9, "delta_g_kcal_per_mol": -24.0}
{"reaction": "C=C=CO + 1,3-butadiene (C=CC=C) = C=C1CC=CCC1O", "type": "Diels-Alder reaction with 1,3-butadiene", "reaction_enthalpy_kcal_per_mol": -53.7, "delta_g_kcal_per_mol": -38.8}
{"reaction": "C=C=CO + 1,3-butadiene (C=CC=C) = OC=C1CC=CCC1", "type": "Diels-Alder reaction with 1,3-butadiene", "reaction_enthalpy_kcal_per_mol": -54.4, "delta_g_kcal_per_mol": -39.8}
{"reaction": "COC(=O)c1ccccc1C(C)(C)C + chlorine (ClCl) = COC(=O)c1ccccc1C(C)(C)CCl + hydrogen chloride (Cl)", "type": "chlorination of a saturated carbon", "reaction_enthalpy_kcal_per_mol": -29.2, "delta_g_kcal_per_mol": -28.5}
{"reaction": "COC(=O)c1ccccc1C(C)(C)C + chlorine (ClCl) = COC(=O)c1cc(Cl)ccc1C(C)(C)C + hydrogen chloride (Cl)", "type": "chlorination of the aromatic ring", "reaction_enthalpy_kcal_per_mol": -29.2, "delta_g_kcal_per_mol": -28.7}
{"reaction": "COC(=O)c1ccccc1C(C)(C)C + nitric acid (O[N+](=O)[O-]) = COC(=O)c1c([N+](=O)[O-])cccc1C(C)(C)C + water (O)", "type": "nitration of the aromatic ring with nitric acid", "reaction_enthalpy_kcal_per_mol": -27.5, "delta_g_kcal_per_mol": -25.5}
{"reaction": "COC(=O)c1ccccc1C(C)(C)C + methane (C) = methyl formate (COC=O) + Cc1ccccc1C(C)(C)C", "type": "exchange of groups with methane", "reaction_enthalpy_kcal_per_mol": 8.4, "delta_g_kcal_per_mol": 6.1}
{"reaction": "COC(=O)c1ccccc1C(C)(C)C + chlorine (ClCl) = COC(=O)c1c(Cl)cccc1C(C)(C)C + hydrogen chloride (Cl)", "type": "chlorination of the aromatic ring", "reaction_enthalpy_kcal_per_mol": -28.2, "delta_g_kcal_per_mol": -27.5}
{"reaction": "COC(=O)c1ccccc1C(C)(C)C + chlorine (ClCl) = CC(C)(C)c1ccccc1C(=O)OCCl + hydrogen chloride (Cl)", "type": "chlorination of a saturated carbon", "reaction_enthalpy_kcal_per_mol": -28.4, "delta_g_kcal_per_mol": -27.6}
{"reaction": "COC(=O)c1ccccc1C(C)(C)C + nitric acid (O[N+](=O)[O-]) = COC(=O)c1cccc([N+](=O)[O-])c1C(C)(C)C + water (O)", "type": "nitration of the aromatic ring with nitric acid", "reaction_enthalpy_kcal_per_mol": -21.5, "delta_g_kcal_per_mol": -19.8}
{"reaction": "COC(=O)c1ccccc1C(C)(C)C + water (O) = CC(C)(C)c1ccccc1C(=O)O + methanol (CO)", "type": "hydrolysis of the C(=O)-O bond", "reaction_enthalpy_kcal_per_mol": 5.4, "delta_g_kcal_per_mol": 4.1}
{"reaction": "propargylcyclohexane (C#CCC1CCCCC1) + chlorine (ClCl) = C#CCC1(Cl)CCCCC1 + hydrogen chloride (Cl)", "type": "chlorination of a saturated carbon", "reaction_enthalpy_kcal_per_mol": -33.3, "delta_g_kcal_per_mol": -32.2}
{"reaction": "propargylcyclohexane (C#CCC1CCCCC1) + chlorine (ClCl) = C#CCC1CCCCC1Cl + hydrogen chloride (Cl)", "type": "chlorination of a saturated carbon", "reaction_enthalpy_kcal_per_mol": -32.4, "delta_g_kcal_per_mol": -31.7}
{"reaction": "propargylcyclohexane (C#CCC1CCCCC1) + methane (C) = acetylene (C#C) + ethylcyclohexane (CCC1CCCCC1)", "type": "exchange of groups with methane", "reaction_enthalpy_kcal_per_mol": 8.2, "delta_g_kcal_per_mol": 8.2}
{"reaction": "propargylcyclohexane (C#CCC1CCCCC1) + hydrogen ([H][H]) = allylcyclohexane (C=CCC1CCCCC1)", "type": "hydrogenation of the C#C bond to C=C", "reaction_enthalpy_kcal_per_mol": -37.8, "delta_g_kcal_per_mol": -28.9}
{"reaction": "propargylcyclohexane (C#CCC1CCCCC1) + methane (C) = propyne (C#CC) + methylcyclohexane (CC1CCCCC1)", "type": "exchange of groups with methane", "reaction_enthalpy_kcal_per_mol": 2.5, "delta_g_kcal_per_mol": 1.3}
{"reaction": "C=CCCNC(C)=O + chlorine (ClCl) = C=CCC(Cl)NC(C)=O + hydrogen chloride (Cl)", "type": "chlorination of a saturated carbon", "reaction_enthalpy_kcal_per_mol": -32.1, "delta_g_kcal_per_mol": -31.3}
{"reaction": "C=CCCNC(C)=O + methane (C) = propene (C=CC) + CCNC(C)=O", "type": "exchange of groups with methane", "reaction_enthalpy_kcal_per_mol": 3.1, "delta_g_kcal_per_mol": 0.9}
{"reaction": "C=CCCNC(C)=O + methane (C) = C=CCCNC=O + ethane (CC)", "type": "exchange of groups with methane", "reaction_enthalpy_kcal_per_mol": 8.8, "delta_g_kcal_per_mol": 8.6}
{"reaction": "C=CCCNC(C)=O + bromine (BrBr) = CC(=O)NCCC(Br)CBr", "type": "addition of bromine to the C=C bond", "reaction_enthalpy_kcal_per_mol": -29.1, "delta_g_kcal_per_mol": -17.2}
{"reaction": "C=CCCNC(C)=O + 1,3-butadiene (C=CC=C) = CC(=O)NCCC1CC=CCC1", "type": "Diels-Alder reaction with 1,3-butadiene", "reaction_enthalpy_kcal_per_mol": -38.8, "delta_g_kcal_per_mol": -23.7}
{"reaction": "C=CCCNC(C)=O + water (O) = C=CCCN + acetic acid (CC(=O)O)", "type": "hydrolysis of the C(=O)-N bond", "reaction_enthalpy_kcal_per_mol": 6.0, "delta_g_kcal_per_mol": 5.1}
{"reaction": "C=CCCNC(C)=O + hydrogen bromide (Br) = CC(=O)NCCC(C)Br", "type": "addition of hydrogen bromide to the C=C bond", "reaction_enthalpy_kcal_per_mol": -20.6, "delta_g_kcal_per_mol": -9.3}
{"reaction": "C=CCCNC(C)=O + water (O) = CC(=O)NCCC(C)O", "type": "addition of water to the C=C bond", "reaction_enthalpy_kcal_per_mol": -16.4, "delta_g_kcal_per_mol": -3.8}